Conformers (computed, gas phase, atoms numbered as in the SMILES, hydrogens last, machine-learned potential, ±0.1 kcal/mol):

CC(C)(C)CSCC1CC1:

conformer: shape | energy above the lowest (kcal/mol)
1: C1-C2-C5-S6 -179°; C2-C5-S6-C7 95°; C5-S6-C7-C8 63°; S6-C7-C8-C9 -167° | 0.00
2: C1-C2-C5-S6 61°; C2-C5-S6-C7 -175°; C5-S6-C7-C8 -67°; S6-C7-C8-C9 164° | 0.14
3: C1-C2-C5-S6 179°; C2-C5-S6-C7 -99°; C5-S6-C7-C8 -179°; S6-C7-C8-C9 -84° | 0.24
4: C1-C2-C5-S6 180°; C2-C5-S6-C7 -97°; C5-S6-C7-C8 179°; S6-C7-C8-C9 82° | 0.34
5: C1-C2-C5-S6 -179°; C2-C5-S6-C7 -178°; C5-S6-C7-C8 178°; S6-C7-C8-C9 82° | 0.55

CC(C)(C)CSCCN:

1: C1-C2-C5-S6 -180°; C2-C5-S6-C7 101°; C5-S6-C7-C8 75°; S6-C7-C8-N9 64°; C7-C8-N9-H25 -60° | 0.00
2: C1-C2-C5-S6 61°; C2-C5-S6-C7 -98°; C5-S6-C7-C8 -97°; S6-C7-C8-N9 62°; C7-C8-N9-H25 176° | 0.17
3: C1-C2-C5-S6 63°; C2-C5-S6-C7 -173°; C5-S6-C7-C8 -71°; S6-C7-C8-N9 -62°; C7-C8-N9-H25 59° | 0.23
4: C1-C2-C5-S6 62°; C2-C5-S6-C7 96°; C5-S6-C7-C8 -163°; S6-C7-C8-N9 69°; C7-C8-N9-H25 -62° | 0.76
5: C1-C2-C5-S6 -61°; C2-C5-S6-C7 -101°; C5-S6-C7-C8 -79°; S6-C7-C8-N9 178°; C7-C8-N9-H25 68° | 1.00